# Heats of reaction, computed (gas phase, 298.15 K, from a machine-learned potential, ±0.03 eV)

| reaction | heat of reaction (eV) | Gibbs energy of reaction (eV) |
| --- | --- | --- |
| CN(C)c1cccc(OCF)c1 + ClCl -> CN(CCl)c1cccc(OCF)c1 + Cl | -1.431 | -1.395 |
| CN(C)c1cccc(OCF)c1 + ClCl -> CN(C)c1ccc(Cl)c(OCF)c1 + Cl | -1.181 | -1.161 |